**Calculated electron affinities of radicals (gas phase, 298.15 K, ±0.6 kcal/mol)**

| radical | anion | electron affinity (kcal/mol) |
| --- | --- | --- |
| [CH2]C(=O)Nc1cnc(C(C)C)nc1 | [CH2-]C(=O)Nc1cnc(C(C)C)nc1 | 51.0 |
| CC(=O)[N]c1cnc(C(C)C)nc1 | CC(=O)[N-]c1cnc(C(C)C)nc1 | 71.4 |